**Calculated enthalpies of isomers of C14H28BNO2S (isolated molecules, 298.15 K, machine-learned potential, ±0.013 eV)**

isomer: enthalpy above the lowest of these (eV)
CC(C)[C@@H]1C[C@H](N)CC[C@@H]2SCCC[C@H]2[C@@H]1B(O)O: 0.000
CC(C)[C@@H]1C[C@@H](N)CC[C@H]2SCCC[C@@H]2[C@@H]1B(O)O: 0.037
CC(C)[C@@H]1C[C@@H](N)CC[C@H]2SCCC[C@@H]2[C@H]1B(O)O: 0.021
CC(C)[C@@H]1C[C@H](N)CC[C@@H]2SCCC[C@@H]2[C@H]1B(O)O: 0.076